Reaction energies, calculated (gas phase, 298.15 K, ±0.8 kcal/mol):

| reaction | type | ΔH (kcal/mol) | Gibbs energy of reaction (kcal/mol) |
| --- | --- | --- | --- |
| Fc1cccc(OCC2CC2)c1 + [H][H] → CCCCOc1cccc(F)c1 | opening of the three-membered ring with hydrogen | -36.5 | -28.8 |
| Fc1cccc(OCC2CC2)c1 + ClCl → Fc1cccc(OCC2CC2Cl)c1 + Cl | chlorination of a saturated carbon | -27.6 | -26.7 |
| Fc1cccc(OCc2ccccc2)c1 + ClCl → Fc1cc(Cl)cc(OCc2ccccc2)c1 + Cl | chlorination of the aromatic ring | -28.7 | -28.0 |
| Fc1cccc(OCc2ccccc2)c1 + C → COc1cccc(F)c1 + Cc1ccccc1 | exchange of groups with methane | 4.3 | 0.8 |
| N#CCOc1cccc(Br)c1 + ClCl → N#CCOc1ccc(Cl)c(Br)c1 + Cl | chlorination of the aromatic ring | -26.5 | -26.0 |
| N#CCOc1cccc(Br)c1 + ClCl → N#CC(Cl)Oc1cccc(Br)c1 + Cl | chlorination of a saturated carbon | -25.2 | -24.7 |
| N#CCOc1cccc(C(N)=O)c1 + C → C#N + CCOc1cccc(C(N)=O)c1 | exchange of groups with methane | 2.4 | 1.7 |
| N#CCOc1cccc(C(N)=O)c1 + O → NC(=O)COc1cccc(C(N)=O)c1 | addition of water to the C≡N bond | -22.8 | -11.3 |
| N#CCOc1cccc(C2CC2)c1 + C → CC#N + COc1cccc(C2CC2)c1 | exchange of groups with methane | -1.6 | -2.9 |
| N#CCOc1cccc(C2CC2)c1 + C → C#N + CCOc1cccc(C2CC2)c1 | exchange of groups with methane | 3.3 | 2.5 |
| N#CCOc1cccc(CO)c1 + C → CC#N + COc1cccc(CO)c1 | exchange of groups with methane | -2.1 | -3.5 |
| N#CCOc1cccc(CO)c1 + O[N+](=O)[O-] → N#CCOc1cccc(CO)c1[N+](=O)[O-] + O | nitration of the aromatic ring with nitric acid | -25.3 | -23.1 |